# Reaction energies, computed (gas phase, 298.15 K, ±4 kJ/mol)

reaction	type	reaction enthalpy (kJ/mol)	Gibbs energy of reaction (kJ/mol)
C#CC1NC1(Br)NC(NC(C)=O)C(=O)C(N)=O + water, O → C#CC1NC1(Br)NC(N)C(=O)C(N)=O + acetic acid, CC(=O)O	hydrolysis of the C(=O)-N bond	24.2	15.6
C#CC1NC1(Br)NC(NC(C)=O)C(=O)C(N)=O + chlorine, ClCl → C#CC1(Cl)NC1(Br)NC(NC(C)=O)C(=O)C(N)=O + hydrogen chloride, Cl	chlorination of a saturated carbon	-97.4	-95.6
C#CC1NC1(Br)NC(NC(C)=O)C(=O)C(N)=O → C#CC1=C(NC(NC(C)=O)C(=O)C(N)=O)N1 + hydrogen bromide, Br	loss of hydrogen bromide	191.8	138.5
C#CC1NC1(Br)NC(NC(C)=O)C(=O)C(N)=O + methanol, CO → C#CC1NC1(Br)NC(NC(C)=O)C(O)(OC)C(N)=O	addition of methanol to the carbonyl group	-53.7	5.1
C#CC1NC1(Br)NC(NC(C)=O)C(=O)C(N)=O + hydroxylamine, NO → C#CC1NC1(Br)NC(NC(C)=O)C(=NO)C(N)=O + water, O	oxime formation	-62.3	-49.6
C#CC1NC1(Br)NC(NC(C)=O)C(=O)C(N)=O + methane, C → C#CC1NC1(Br)NC(NC(C)=O)C(C)=O + formamide, NC=O	exchange of groups with methane	21.2	7.2
C#CC1NC1(Br)NC(NC(C)=O)C(=O)C(N)=O + chlorine, ClCl → C#CC1NC1(Br)NC(NC(=O)CCl)C(=O)C(N)=O + hydrogen chloride, Cl	chlorination of a saturated carbon	-106.9	-101.8
C#CC1NC1(Br)NC(NC(C)=O)C(=O)C(N)=O + hydrogen, [H][H] → C=CC1NC1(Br)NC(NC(C)=O)C(=O)C(N)=O	hydrogenation of the C#C bond to C=C	-179.2	-143.1